# Calculated bond dissociation enthalpy by substituent (isolated molecules, 298.15 K, ±0.5 kcal/mol)

substituent: molecule; product; bond dissociation enthalpy (kcal/mol)
- dimethylphosphino: CP(C)C(CC=O)CCO; CP(C)C([CH]CO)CC=O + [H]; 96.8
- dihydroxyboryl: O=CCC(CCO)B(O)O; O=CCC([CH]CO)B(O)O + [H]; 97.4
- aminomethyl: NCC(CC=O)CCO; NCC([CH]CO)CC=O + [H]; 98.6
- H: O=CCCCCO; O=CCC[CH]CO + [H]; 98.8
- methoxy: COC(CC=O)CCO; COC([CH]CO)CC=O + [H]; 99.1
- cyclobutyl: O=CCC(CCO)C1CCC1; O=CCC([CH]CO)C1CCC1 + [H]; 99.2
- trifluoromethoxy: O=CCC(CCO)OC(F)(F)F; O=CCC([CH]CO)OC(F)(F)F + [H]; 99.9
- methyl: CC(CC=O)CCO; CC([CH]CO)CC=O + [H]; 100.4

- methylthio: CSCC(=S)OCBr; CSCC([O])=S + [CH2]Br; 56.8
- phenoxy: S=C(COc1ccccc1)OCBr; [O]C(=S)COc1ccccc1 + [CH2]Br; 60.8
- dimethylamino: CN(C)CC(=S)OCBr; CN(C)CC([O])=S + [CH2]Br; 60.9
- H: CC(=S)OCBr; CC([O])=S + [CH2]Br; 61.2
- chloromethyl: S=C(CCCl)OCBr; [O]C(=S)CCCl + [CH2]Br; 61.7
- hydroxy: OCC(=S)OCBr; [O]C(=S)CO + [CH2]Br; 62.6